Calculated enthalpies of isomers (gas phase, 298.15 K)

C12H13F (±0.2 kcal/mol):

| isomer | ΔH relative to the lowest isomer listed (kcal/mol) |
| --- | --- |
| Fc1cccc(/C=C\C2CCC2)c1 | 2.8 |
| Fc1cccc(/C=C/C2CCC2)c1 | 0.0 |

C12H10ClF3 (±0.7 kcal/mol):

| isomer | ΔH relative to the lowest isomer listed (kcal/mol) |
| --- | --- |
| CC#CC[C@@H](Cl)c1ccc(C(F)(F)F)cc1 | 25.6 |
| FC(F)(F)c1ccc(/C=C/[C@@H]2C[C@@H]2Cl)cc1 | 22.4 |
| FC(F)(F)/C=C/[C@@H]1C[C@@H]1c1ccc(Cl)cc1 | 21.7 |
| FC(F)(F)c1ccc([C@@H]2CCC=C2Cl)cc1 | 0.0 |

C7H10O3S (±0.2 kcal/mol):

| isomer | ΔH relative to the lowest isomer listed (kcal/mol) |
| --- | --- |
| C=C[C@@H](OC(=O)CS)[C@@H]1CO1 | 0.1 |
| C=C[C@@H](OC(=O)CS)[C@H]1CO1 | 0.0 |

C12H21NO3 (±0.3 kcal/mol):

| isomer | ΔH relative to the lowest isomer listed (kcal/mol) |
| --- | --- |
| CC(=O)[C@@]1(CCO)COCC[C@@H]2NCC[C@@H]21 | 3.7 |
| CC(=O)[C@@]1(CCO)COCC[C@H]2NCC[C@H]21 | 3.2 |
| CC(=O)[C@@]1(CCO)COCC[C@@H]2NCC[C@H]21 | 0.8 |
| CC(=O)[C@@]1(CCO)COCC[C@H]2NCC[C@@H]21 | 0.0 |